# Electron affinities of radicals, calculated (gas phase, 298.15 K, machine-learned potential, ±2 kJ/mol)

{"radical": "[C]#CCC(=C)C=Cc1ccc(F)cc1", "anion": "[C-]#CCC(=C)C=Cc1ccc(F)cc1", "electron_affinity_kj_per_mol": 303.2}
{"radical": "[C]#CC1CCCC(NC(C)=O)O1", "anion": "[C-]#CC1CCCC(NC(C)=O)O1", "electron_affinity_kj_per_mol": 342.4}
{"radical": "C#CC1CCCC([N]C(C)=O)O1", "anion": "C#CC1CCCC([N-]C(C)=O)O1", "electron_affinity_kj_per_mol": 284.7}
{"radical": "C#CC1CCCC(NC([CH2])=O)O1", "anion": "C#CC1CCCC(NC([CH2-])=O)O1", "electron_affinity_kj_per_mol": 162.6}
{"radical": "[CH2]C(=O)ON1CCN(OC)CC1", "anion": "[CH2-]C(=O)ON1CCN(OC)CC1", "electron_affinity_kj_per_mol": 182.8}
{"radical": "CP(C)[CH]C(=O)NCCCl", "anion": "CP(C)[CH-]C(=O)NCCCl", "electron_affinity_kj_per_mol": 200.7}
{"radical": "CP(C)CC(=O)[N]CCCl", "anion": "CP(C)CC(=O)[N-]CCCl", "electron_affinity_kj_per_mol": 313.1}
{"radical": "[C]#CCOC(=O)C(N)NC(C)=O", "anion": "[C-]#CCOC(=O)C(N)NC(C)=O", "electron_affinity_kj_per_mol": 350.2}
{"radical": "C#CCOC(=O)[C](N)NC(C)=O", "anion": "C#CCOC(=O)[C-](N)NC(C)=O", "electron_affinity_kj_per_mol": 134.5}
{"radical": "C#CCOC(=O)C([NH])NC(C)=O", "anion": "C#CCOC(=O)C([NH-])NC(C)=O", "electron_affinity_kj_per_mol": 185.4}
{"radical": "C#CCOC(=O)C(N)[N]C(C)=O", "anion": "C#CCOC(=O)C(N)[N-]C(C)=O", "electron_affinity_kj_per_mol": 302.4}
{"radical": "C#CCOC(=O)C(N)NC([CH2])=O", "anion": "C#CCOC(=O)C(N)NC([CH2-])=O", "electron_affinity_kj_per_mol": 186.5}
{"radical": "CP(C)C1=C(Cl)C=N[N]1", "anion": "CP(C)c1[n-]ncc1Cl", "electron_affinity_kj_per_mol": 310.3}
{"radical": "[C]#CC1=CC2C=CCC1C2", "anion": "[C-]#CC1=CC2C=CCC1C2", "electron_affinity_kj_per_mol": 285.5}
{"radical": "O=C([CH]Oc1ccccc1)C(O)c1cccs1", "anion": "O=C([CH-]Oc1ccccc1)C(O)c1cccs1", "electron_affinity_kj_per_mol": 230.2}
{"radical": "O=C(COc1ccccc1)[C](O)c1cccs1", "anion": "O=C(COc1ccccc1)[C-](O)c1cccs1", "electron_affinity_kj_per_mol": 201.4}
{"radical": "[O]C(C(=O)COc1ccccc1)c1cccs1", "anion": "O=C(COc1ccccc1)C([O-])c1cccs1", "electron_affinity_kj_per_mol": 286.2}